## Conformers (computed, isolated molecules, atoms numbered as in the SMILES, hydrogens last, from a machine-learned potential, ±0.4 kJ/mol)

### CC(C)(C)[C@@H]1C[C@@H](N[C@H]2C[C@H](NO)C2)CCCN1

conformer: shape, relative energy (kJ/mol)
1: C1-C2-C5-C6 -56°; C6-C7-N8-C9 -65°; C7-N8-C9-C10 -167°; C10-C11-N12-O13 -179°; C11-N12-O13-H38 126°, 0.00
2: C1-C2-C5-C6 66°; C6-C7-N8-C9 -67°; C7-N8-C9-C10 -167°; C10-C11-N12-O13 -179°; C11-N12-O13-H38 126°, 0.07
3: C1-C2-C5-C6 54°; C6-C7-N8-C9 -154°; C7-N8-C9-C10 81°; C10-C11-N12-O13 -43°; C11-N12-O13-H38 -126°, 2.86
4: C1-C2-C5-C6 -177°; C6-C7-N8-C9 -178°; C7-N8-C9-C10 70°; C10-C11-N12-O13 -60°; C11-N12-O13-H38 127°, 3.08
5: C1-C2-C5-C6 175°; C6-C7-N8-C9 -166°; C7-N8-C9-C10 165°; C10-C11-N12-O13 -166°; C11-N12-O13-H38 -125°, 4.97

### CC(C)(C)[C@@H]1C[C@H](N[C@H]2C[C@H](NO)C2)CCCN1

1: C1-C2-C5-C6 -58°; C6-C7-N8-C9 67°; C7-N8-C9-C10 61°; C10-C11-N12-O13 -160°; C11-N12-O13-H38 -124°, 0.00
2: C1-C2-C5-C6 54°; C6-C7-N8-C9 82°; C7-N8-C9-C10 69°; C10-C11-N12-O13 83°; C11-N12-O13-H38 -126°, 0.17
3: C1-C2-C5-C6 -177°; C6-C7-N8-C9 65°; C7-N8-C9-C10 164°; C10-C11-N12-O13 -160°; C11-N12-O13-H38 -123°, 0.65
4: C1-C2-C5-C6 -177°; C6-C7-N8-C9 163°; C7-N8-C9-C10 -176°; C10-C11-N12-O13 -42°; C11-N12-O13-H38 -126°, 2.92
5: C1-C2-C5-C6 175°; C6-C7-N8-C9 81°; C7-N8-C9-C10 67°; C10-C11-N12-O13 -42°; C11-N12-O13-H38 -126°, 3.96

### CC(C)(C)[C@@H]1C[C@@H](NCn2ccc(Br)c2)[C@@H](N)O[C@@H]2C[C@H]12

1: C1-C2-C5-C6 53°; C6-C7-N8-C9 -65°; C7-N8-C9-N10 -51°; N8-C9-N10-C11 113°; C7-C16-N17-H42 63°, 0.00
2: C1-C2-C5-C6 174°; C6-C7-N8-C9 -67°; C7-N8-C9-N10 -176°; N8-C9-N10-C11 98°; C7-C16-N17-H42 63°, 10.08
3: C1-C2-C5-C6 173°; C6-C7-N8-C9 -169°; C7-N8-C9-N10 173°; N8-C9-N10-C11 116°; C7-C16-N17-H42 -171°, 10.13
4: C1-C2-C5-C6 53°; C6-C7-N8-C9 -67°; C7-N8-C9-N10 -175°; N8-C9-N10-C11 -79°; C7-C16-N17-H42 -176°, 10.71
5: C1-C2-C5-C6 -68°; C6-C7-N8-C9 -167°; C7-N8-C9-N10 51°; N8-C9-N10-C11 -98°; C7-C16-N17-H42 164°, 18.46

### CC(C)(C)[C@@H]1C[C@@H](NCn2ccc(Br)c2)[C@H](N)O[C@@H]2C[C@@H]12

1: C1-C2-C5-C6 174°; C6-C7-N8-C9 -88°; C7-N8-C9-N10 -59°; N8-C9-N10-C11 121°; C7-C16-N17-H42 -67°; hydrogen bond N8-H···N17 2.10 Å, 0.00
2: C1-C2-C5-C6 175°; C6-C7-N8-C9 -91°; C7-N8-C9-N10 -60°; N8-C9-N10-C11 111°; C7-C16-N17-H42 -66°; hydrogen bond N8-H···N17 2.09 Å, 0.14
3: C1-C2-C5-C6 -67°; C6-C7-N8-C9 -90°; C7-N8-C9-N10 -61°; N8-C9-N10-C11 -61°; C7-C16-N17-H42 -65°; hydrogen bond N8-H···N17 2.10 Å, 0.46
4: C1-C2-C5-C6 -64°; C6-C7-N8-C9 -81°; C7-N8-C9-N10 89°; N8-C9-N10-C11 44°; C7-C16-N17-H42 -74°; hydrogen bond N8-H···N17 2.08 Å, 4.38
5: C1-C2-C5-C6 175°; C6-C7-N8-C9 49°; C7-N8-C9-N10 57°; N8-C9-N10-C11 -108°; C7-C16-N17-H42 163°; hydrogen bond N8-H···N17 2.24 Å, 5.49